Relaxed molecules: computed positions (Å); atoms in the order of the SMILES, hydrogens last

CC(=O)CN(C)/C=C\c1ccc(C(F)(F)F)cc1:

32
CC(=O)CN(C)/C=C\c1ccc(C(F)(F)F)cc1
C 1.508 -1.785 1.721
C 0.538 -0.700 2.103
O -0.472 -0.915 2.732
C 0.923 0.700 1.647
N -0.100 1.694 1.840
C -0.157 2.231 3.185
C -0.409 2.557 0.806
C -0.524 2.281 -0.511
C -0.522 0.969 -1.163
C -1.071 -0.160 -0.543
C -1.089 -1.391 -1.186
C -0.561 -1.511 -2.465
C -0.562 -2.823 -3.185
F -1.025 -3.821 -2.428
F 0.673 -3.169 -3.584
F -1.318 -2.785 -4.293
C -0.034 -0.393 -3.111
C -0.023 0.832 -2.465
H 2.535 -1.483 1.930
H 1.430 -1.959 0.646
H 1.269 -2.700 2.253
H 1.827 0.972 2.214
H 1.221 0.658 0.601
H -1.009 2.900 3.276
H 0.758 2.781 3.445
H -0.294 1.415 3.890
H -0.584 3.579 1.123
H -0.672 3.137 -1.157
H -1.495 -0.068 0.448
H -1.518 -2.251 -0.694
H 0.367 -0.487 -4.110
H 0.388 1.698 -2.967

CC(=O)Cc1cc(C(C)(C)C)n[nH]1:

29
CC(=O)Cc1cc(C(C)(C)C)n[nH]1
C 0.265 3.157 3.944
C -0.386 2.543 2.736
O -1.116 3.180 2.009
C -0.113 1.068 2.516
C -0.256 0.576 1.114
C 0.375 -0.471 0.472
C -0.187 -0.502 -0.824
C 0.110 -1.436 -1.971
C -1.159 -2.211 -2.330
C 1.210 -2.418 -1.580
C 0.565 -0.619 -3.183
N -1.097 0.460 -0.967
N -1.128 1.087 0.221
H -0.119 4.158 4.107
H 0.091 2.535 4.823
H 1.345 3.196 3.787
H -0.815 0.546 3.177
H 0.882 0.821 2.886
H 1.130 -1.117 0.886
H -1.961 -1.524 -2.598
H -0.968 -2.876 -3.174
H -1.495 -2.815 -1.486
H 0.913 -3.026 -0.724
H 2.135 -1.897 -1.328
H 1.417 -3.089 -2.414
H 1.477 -0.068 -2.956
H 0.763 -1.281 -4.028
H -0.203 0.097 -3.469
H -1.672 1.921 0.351

CC(=O)/C=C/C=C\C=C/Oc1ccccc1:

30
CC(=O)/C=C/C=C\C=C/Oc1ccccc1
C -0.503 -4.856 2.810
C 0.519 -4.248 3.739
O 0.972 -4.883 4.675
C 0.973 -2.865 3.505
C 0.537 -2.082 2.499
C 1.002 -0.731 2.292
C 0.610 0.090 1.292
C -0.331 -0.240 0.246
C -0.699 0.616 -0.718
O -0.259 1.905 -0.731
C -0.264 2.560 -1.941
C -0.455 3.936 -1.899
C -0.437 4.661 -3.082
C -0.236 4.018 -4.301
C -0.040 2.643 -4.327
C -0.046 1.904 -3.147
H -0.715 -5.868 3.140
H -1.423 -4.272 2.814
H -0.128 -4.877 1.788
H 1.706 -2.501 4.213
H -0.195 -2.479 1.807
H 1.725 -0.358 3.007
H 1.034 1.085 1.251
H -0.788 -1.217 0.210
H -1.397 0.351 -1.501
H -0.616 4.415 -0.944
H -0.588 5.730 -3.052
H -0.227 4.584 -5.220
H 0.131 2.137 -5.266
H 0.141 0.841 -3.164